Computed bond lengths and angles (gas phase, atoms numbered as in the SMILES, hydrogens last)

**CC(=O)N[C@H](N)C(=O)OCO**

| bond | length (Å) |
| --- | --- |
| C1-C2 | 1.506 |
| C2=O3 | 1.221 |
| C2-N4 | 1.358 |
| N4-C5 | 1.447 |
| C5-N6 | 1.447 |
| C5-C7 | 1.517 |
| C7=O8 | 1.212 |
| C7-O9 | 1.325 |
| O9-C10 | 1.445 |
| C10-O11 | 1.377 |

| angle | value (degrees) |
| --- | --- |
| C1-C2-O3 | 122.6 |
| C1-C2-N4 | 116.0 |
| O3-C2-N4 | 121.3 |
| C2-N4-C5 | 119.8 |
| N4-C5-N6 | 116.0 |
| N4-C5-C7 | 107.3 |
| N6-C5-C7 | 108.0 |
| C5-C7-O8 | 123.3 |
| C5-C7-O9 | 112.4 |
| O8-C7-O9 | 124.3 |
| C7-O9-C10 | 114.0 |
| O9-C10-O11 | 112.2 |

**CC(=O)N[C@H](N)C(=O)OCOC(C)=O**

| bond | length (Å) |
| --- | --- |
| C1-C2 | 1.501 |
| C2=O3 | 1.224 |
| C2-N4 | 1.355 |
| N4-C5 | 1.441 |
| C5-N6 | 1.445 |
| C5-C7 | 1.536 |
| C7=O8 | 1.198 |
| C7-O9 | 1.351 |
| O9-C10 | 1.414 |
| C10-O11 | 1.407 |
| O11-C12 | 1.360 |
| C12-C13 | 1.493 |
| C12=O14 | 1.202 |

| angle | value (degrees) |
| --- | --- |
| C1-C2-O3 | 122.7 |
| C1-C2-N4 | 116.8 |
| O3-C2-N4 | 120.5 |
| C2-N4-C5 | 120.1 |
| N4-C5-N6 | 111.4 |
| N4-C5-C7 | 110.6 |
| N6-C5-C7 | 113.0 |
| C5-C7-O8 | 123.9 |
| C5-C7-O9 | 111.2 |
| O8-C7-O9 | 124.8 |
| C7-O9-C10 | 115.5 |
| O9-C10-O11 | 110.2 |
| C10-O11-C12 | 115.3 |
| O11-C12-C13 | 110.6 |

**CC(=O)N[C@H](N)C(=O)OC[N+](=O)[O-]**

| bond | length (Å) |
| --- | --- |
| C1-C2 | 1.506 |
| C2=O3 | 1.220 |
| C2-N4 | 1.359 |
| N4-C5 | 1.445 |
| C5-N6 | 1.446 |
| C5-C7 | 1.515 |
| C7=O8 | 1.200 |
| C7-O9 | 1.352 |
| O9-C10 | 1.387 |
| C10-N11 | 1.512 |
| N11=O12 | 1.213 |
| N11-O13 | 1.218 |

| angle | value (degrees) |
| --- | --- |
| C1-C2-O3 | 122.9 |
| C1-C2-N4 | 116.0 |
| O3-C2-N4 | 121.2 |
| C2-N4-C5 | 119.6 |
| N4-C5-N6 | 116.1 |
| N4-C5-C7 | 107.1 |
| N6-C5-C7 | 108.5 |
| C5-C7-O8 | 125.2 |
| C5-C7-O9 | 111.1 |
| O8-C7-O9 | 123.6 |
| C7-O9-C10 | 114.8 |
| O9-C10-N11 | 111.0 |
| C10-N11-O12 | 118.8 |
| C10-N11-O13 | 114.2 |

**CC(=O)NCOC(=O)[C@H](N)C(=O)O**

| bond | length (Å) |
| --- | --- |
| C1-C2 | 1.507 |
| C2=O3 | 1.213 |
| C2-N4 | 1.373 |
| N4-C5 | 1.416 |
| C5-O6 | 1.450 |
| O6-C7 | 1.325 |
| C7=O8 | 1.209 |
| C7-C9 | 1.516 |
| C9-N10 | 1.454 |
| C9-C11 | 1.543 |
| C11=O12 | 1.198 |
| C11-O13 | 1.331 |

| angle | value (degrees) |
| --- | --- |
| C1-C2-O3 | 123.0 |
| C1-C2-N4 | 114.8 |
| O3-C2-N4 | 122.2 |
| C2-N4-C5 | 121.4 |
| N4-C5-O6 | 112.9 |
| C5-O6-C7 | 114.4 |
| O6-C7-O8 | 125.2 |
| O6-C7-C9 | 112.4 |
| O8-C7-C9 | 122.4 |
| C7-C9-N10 | 113.0 |
| C7-C9-C11 | 107.9 |
| N10-C9-C11 | 110.0 |
| C9-C11-O12 | 122.9 |
| C9-C11-O13 | 113.1 |